Conformers, calculated (isolated molecules, atoms numbered as in the SMILES, hydrogens last, machine-learned potential, ±0.4 kJ/mol)

C[Si](C)(C)/C=C\[C@@H](C=O)B(O)O:

conformer: shape, relative energy (kJ/mol)
1: C1-Si2-C5-C6 -66°; C5-C6-C7-C8 127°; C6-C7-C8-O9 177°; C6-C7-B10-O11 20°; C7-B10-O11-H26 177°; hydrogen bond O12-H···O9 1.96 Å, 0.00
2: C1-Si2-C5-C6 -61°; C5-C6-C7-C8 134°; C6-C7-C8-O9 -132°; C6-C7-B10-O11 36°; C7-B10-O11-H26 -4°, 7.69
3: C1-Si2-C5-C6 58°; C5-C6-C7-C8 128°; C6-C7-C8-O9 -131°; C6-C7-B10-O11 83°; C7-B10-O11-H26 0°, 7.72

C[Si](C)(C)/C=C/[C@@H](C=O)OC(F)(F)F:

1: C1-Si2-C5-C6 -121°; C5-C6-C7-C8 -121°; C6-C7-C8-O9 -76°; C6-C7-O10-C11 152°; C7-O10-C11-F12 -65°, 0.00
2: C1-Si2-C5-C6 -123°; C5-C6-C7-C8 95°; C6-C7-C8-O9 -88°; C6-C7-O10-C11 158°; C7-O10-C11-F12 175°, 5.21
3: C1-Si2-C5-C6 -1°; C5-C6-C7-C8 104°; C6-C7-C8-O9 -82°; C6-C7-O10-C11 79°; C7-O10-C11-F12 -66°, 6.36
4: C1-Si2-C5-C6 121°; C5-C6-C7-C8 98°; C6-C7-C8-O9 113°; C6-C7-O10-C11 146°; C7-O10-C11-F12 53°, 7.95
5: C1-Si2-C5-C6 124°; C5-C6-C7-C8 -16°; C6-C7-C8-O9 113°; C6-C7-O10-C11 143°; C7-O10-C11-F12 -67°, 12.95

C[Si](C)(C)/C=C\[C@@H](C=O)OC(F)(F)F:

1: C1-Si2-C5-C6 58°; C5-C6-C7-C8 109°; C6-C7-C8-O9 -94°; C6-C7-O10-C11 159°; C7-O10-C11-F12 -64°, 0.00
2: C1-Si2-C5-C6 53°; C5-C6-C7-C8 -102°; C6-C7-C8-O9 -86°; C6-C7-O10-C11 160°; C7-O10-C11-F12 176°, 1.61
3: C1-Si2-C5-C6 -58°; C5-C6-C7-C8 103°; C6-C7-C8-O9 112°; C6-C7-O10-C11 146°; C7-O10-C11-F12 53°, 3.64

C[Si](C)(C)/C=C/[C@@H](C=O)Oc1ccccc1:

1: C1-Si2-C5-C6 1°; C5-C6-C7-C8 -113°; C6-C7-C8-O9 -74°; C6-C7-O10-C11 80°; C7-O10-C11-C12 174°, 0.00
2: C1-Si2-C5-C6 123°; C5-C6-C7-C8 62°; C6-C7-C8-O9 -91°; C6-C7-O10-C11 173°; C7-O10-C11-C12 0°, 5.48
3: C1-Si2-C5-C6 128°; C5-C6-C7-C8 108°; C6-C7-C8-O9 -95°; C6-C7-O10-C11 172°; C7-O10-C11-C12 2°, 5.64

C[Si](C)(C)/C=C\[C@@H](C=O)Oc1ccccc1:

1: C1-Si2-C5-C6 19°; C5-C6-C7-C8 84°; C6-C7-C8-O9 -68°; C6-C7-O10-C11 76°; C7-O10-C11-C12 -3°, 0.00
2: C1-Si2-C5-C6 170°; C5-C6-C7-C8 106°; C6-C7-C8-O9 -100°; C6-C7-O10-C11 170°; C7-O10-C11-C12 0°, 2.98
3: C1-Si2-C5-C6 42°; C5-C6-C7-C8 -93°; C6-C7-C8-O9 -84°; C6-C7-O10-C11 87°; C7-O10-C11-C12 -19°, 3.42
4: C1-Si2-C5-C6 -152°; C5-C6-C7-C8 -165°; C6-C7-C8-O9 -68°; C6-C7-O10-C11 170°; C7-O10-C11-C12 -5°, 5.59

C[Si](C)(C)/C=C/[C@@H](C=O)c1ccc(F)cc1:

1: C1-Si2-C5-C6 4°; C5-C6-C7-C8 20°; C6-C7-C8-O9 -115°; C6-C7-C10-C11 -42°, 0.00
2: C1-Si2-C5-C6 122°; C5-C6-C7-C8 125°; C6-C7-C8-O9 10°; C6-C7-C10-C11 105°, 0.00
3: C1-Si2-C5-C6 -3°; C5-C6-C7-C8 -23°; C6-C7-C8-O9 114°; C6-C7-C10-C11 124°, 2.84
4: C1-Si2-C5-C6 120°; C5-C6-C7-C8 -22°; C6-C7-C8-O9 113°; C6-C7-C10-C11 119°, 2.92
5: C1-Si2-C5-C6 -176°; C5-C6-C7-C8 123°; C6-C7-C8-O9 10°; C6-C7-C10-C11 106°, 5.05